# Conformers of CSCO[SiH2][C@@H]1CO1, calculated (isolated molecules, atoms numbered as in the SMILES, hydrogens last, ±0.004 eV)

conformer: shape | ΔE (eV)
- 1: C1-S2-C3-O4 -64°; S2-C3-O4-Si5 -52°; C3-O4-Si5-C6 82°; O4-Si5-C6-C7 126° | 0.000
- 2: C1-S2-C3-O4 64°; S2-C3-O4-Si5 57°; C3-O4-Si5-C6 -86°; O4-Si5-C6-C7 -93° | 0.020
- 3: C1-S2-C3-O4 68°; S2-C3-O4-Si5 -180°; C3-O4-Si5-C6 78°; O4-Si5-C6-C7 22° | 0.090
- 4: C1-S2-C3-O4 67°; S2-C3-O4-Si5 -176°; C3-O4-Si5-C6 -63°; O4-Si5-C6-C7 134° | 0.094
- 5: C1-S2-C3-O4 -68°; S2-C3-O4-Si5 -177°; C3-O4-Si5-C6 -63°; O4-Si5-C6-C7 134° | 0.097